Calculated positions (Å), relaxed molecules. Atoms in the order of the SMILES, hydrogens last

# CS[C@@H]1C[C@H]1/C=C/C1CC1

atom  x (Å)   y (Å)   z (Å)
C1    -0.270  2.872   -2.354
S2    -2.011  2.432   -2.204
C3    -1.832  0.762   -1.647
C4    -2.816  0.253   -0.637
C5    -1.386  0.494   -0.226
C6    -0.492  -0.644  0.038
C7    0.486   -0.634  0.949
C8    1.398   -1.758  1.211
C9    1.865   -2.012  2.624
C10   2.824   -1.466  1.610
H11   -0.226  3.906   -2.685
H12   0.229   2.779   -1.392
H13   0.225   2.241   -3.089
H14   -1.491  0.056   -2.394
H15   -3.560  0.947   -0.276
H16   -3.144  -0.771  -0.734
H17   -1.215  1.379   0.376
H18   -0.649  -1.536  -0.561
H19   0.637   0.259   1.550
H20   1.244   -2.633  0.594
H21   1.501   -1.341  3.387
H22   1.983   -3.039  2.934
H23   3.594   -2.120  1.232
H24   3.106   -0.427  1.691

C6=C7 E: C5 and C8 on opposite sides

# F[C@@H]1O[C@@H]1Br

atom  x (Å)   y (Å)   z (Å)
F1    0.719   -0.106  1.602
C2    -0.288  -0.062  0.718
O3    -0.358  -1.139  -0.168
C4    0.012   0.129   -0.691
Br5   1.810   0.349   -1.263
H6    -1.211  0.250   1.186
H7    -0.683  0.578   -1.385

# N#COC(=O)CC(=O)O

atom  x (Å)   y (Å)   z (Å)
N1    -1.633  -3.110  -1.765
C2    -1.395  -2.123  -1.211
O3    -1.183  -0.977  -0.623
C4    -0.185  -0.983  0.371
O5    0.378   -1.968  0.701
C6    -0.005  0.412   0.883
C7    0.799   1.228   -0.103
O8    1.255   0.811   -1.131
O9    0.945   2.487   0.335
H10   -0.969  0.894   1.037
H11   0.524   0.373   1.831
H12   1.470   2.955   -0.327